Proton affinities (calculated, gas phase, 298.15 K, ±2 kJ/mol):

C1CCC2CCCCNC2CC1

| ion formed | atom | proton affinity (kJ/mol) |
| --- | --- | --- |
| C1CCC2CCCC[NH2+]C2CC1 | N | 977.1 |

C1CCC2CCCCSC2NC1

| ion formed | atom | proton affinity (kJ/mol) |
| --- | --- | --- |
| C1CCC2CCCCSC2[NH2+]C1 | N | 958.2 |

C1CCC2CCCNCC2CC1

| ion formed | atom | proton affinity (kJ/mol) |
| --- | --- | --- |
| C1CCC2CCC[NH2+]CC2CC1 | N | 971.8 |

C1CCC2CCCSCC2NC1

| ion formed | atom | proton affinity (kJ/mol) |
| --- | --- | --- |
| C1CCC2CCCSCC2[NH2+]C1 | N | 984.1 |
| C1CCC2CCC[SH+]CC2NC1 | S | 878.4 |